Calculated conformers (gas phase, atoms numbered as in the SMILES, hydrogens last, from a machine-learned potential, ±0.004 eV):

**NCc1nccnc1C(=O)Oc1cnsc1**

conformer,shape,energy above the lowest (eV)
1,H17-N1-C2-C3 -64°; N1-C2-C3-N4 -94°; N7-C8-C9-O10 150°; C8-C9-O11-C12 178°; C9-O11-C12-C13 -177°,0.000
2,H17-N1-C2-C3 78°; N1-C2-C3-N4 -124°; N7-C8-C9-O10 -127°; C8-C9-O11-C12 -179°; C9-O11-C12-C13 177°,0.027
3,H17-N1-C2-C3 66°; N1-C2-C3-N4 20°; N7-C8-C9-O10 154°; C8-C9-O11-C12 178°; C9-O11-C12-C13 179°,0.040
4,H17-N1-C2-C3 -54°; N1-C2-C3-N4 94°; N7-C8-C9-O10 -152°; C8-C9-O11-C12 -180°; C9-O11-C12-C13 40°,0.053
5,H17-N1-C2-C3 48°; N1-C2-C3-N4 -24°; N7-C8-C9-O10 -157°; C8-C9-O11-C12 -177°; C9-O11-C12-C13 176°,0.058

**CN(C)COC(=O)c1cccc(N(C)C)c1**

conformer,shape,energy above the lowest (eV)
1,C1-N2-C4-O5 69°; N2-C4-O5-C6 -100°; C4-O5-C6-O7 -2°; O5-C6-C8-C9 -1°; C11-C12-N13-C14 -163°,0.000
2,C1-N2-C4-O5 -61°; N2-C4-O5-C6 -98°; C4-O5-C6-O7 -1°; O5-C6-C8-C9 -179°; C11-C12-N13-C14 -162°,0.013
3,C1-N2-C4-O5 -65°; N2-C4-O5-C6 179°; C4-O5-C6-O7 0°; O5-C6-C8-C9 -1°; C11-C12-N13-C14 -164°,0.014
4,C1-N2-C4-O5 -64°; N2-C4-O5-C6 -175°; C4-O5-C6-O7 -1°; O5-C6-C8-C9 -178°; C11-C12-N13-C14 -163°,0.029

**CC[C@H](CSC)[C@H](c1ncnc2nnsc12)C(F)(F)F**

conformer,shape,energy above the lowest (eV)
1,C1-C2-C3-C4 -55°; C2-C3-C4-S5 -57°; C3-C4-S5-C6 -155°; C2-C3-C7-C8 -57°; C3-C7-C8-N9 -52°,0.000
2,C1-C2-C3-C4 -61°; C2-C3-C4-S5 -177°; C3-C4-S5-C6 -64°; C2-C3-C7-C8 76°; C3-C7-C8-N9 -42°,0.014
3,C1-C2-C3-C4 62°; C2-C3-C4-S5 51°; C3-C4-S5-C6 63°; C2-C3-C7-C8 -52°; C3-C7-C8-N9 119°,0.017
4,C1-C2-C3-C4 58°; C2-C3-C4-S5 53°; C3-C4-S5-C6 170°; C2-C3-C7-C8 -58°; C3-C7-C8-N9 -51°,0.046

**CC[C@H](CSC)[C@@H](c1ncnc2nnsc12)C(F)(F)F**

conformer,shape,energy above the lowest (eV)
1,C1-C2-C3-C4 -53°; C2-C3-C4-S5 -60°; C3-C4-S5-C6 -160°; C2-C3-C7-C8 -179°; C3-C7-C8-N9 62°,0.000
2,C1-C2-C3-C4 66°; C2-C3-C4-S5 -81°; C3-C4-S5-C6 -139°; C2-C3-C7-C8 179°; C3-C7-C8-N9 49°,0.059
3,C1-C2-C3-C4 -74°; C2-C3-C4-S5 168°; C3-C4-S5-C6 -77°; C2-C3-C7-C8 -76°; C3-C7-C8-N9 94°,0.065
4,C1-C2-C3-C4 -53°; C2-C3-C4-S5 -57°; C3-C4-S5-C6 -164°; C2-C3-C7-C8 -179°; C3-C7-C8-N9 -122°,0.069
5,C1-C2-C3-C4 -69°; C2-C3-C4-S5 137°; C3-C4-S5-C6 173°; C2-C3-C7-C8 178°; C3-C7-C8-N9 -107°,0.105

**O=C1[C@H](S)CC[C@H]1Cl**

conformer,shape,energy above the lowest (eV)
1,C2-C3-S4-H10 51°,0.000
2,C2-C3-S4-H10 42°,0.049
3,C2-C3-S4-H10 -60°,0.105
4,C2-C3-S4-H10 -176°,0.121

**O=C1[C@@H](Cl)CC[C@H]1S**

conformer,shape,energy above the lowest (eV)
1,C6-C7-S8-H15 163°,0.000
2,C6-C7-S8-H15 60°,0.040
3,C6-C7-S8-H15 -59°,0.076